Conformers, computed (gas phase, atoms numbered as in the SMILES, hydrogens last, ±0.4 kJ/mol)

CCn1cc([C@@H](SC)S[C@@H]2CCCNCC2)cc1[C@H](C)C=O:

conformer: shape | ΔE (kJ/mol)
1: C1-C2-N3-C4 75°; C4-C5-C6-S7 -108°; C5-C6-S7-C8 57°; C5-C6-S9-C10 177°; C6-S9-C10-C11 -71° | 0.0
2: C1-C2-N3-C4 71°; C4-C5-C6-S7 96°; C5-C6-S7-C8 62°; C5-C6-S9-C10 -179°; C6-S9-C10-C11 -56° | 3.1
3: C1-C2-N3-C4 89°; C4-C5-C6-S7 19°; C5-C6-S7-C8 66°; C5-C6-S9-C10 167°; C6-S9-C10-C11 -63° | 4.4
4: C1-C2-N3-C4 -85°; C4-C5-C6-S7 -19°; C5-C6-S7-C8 -68°; C5-C6-S9-C10 -41°; C6-S9-C10-C11 -69° | 5.0
5: C1-C2-N3-C4 74°; C4-C5-C6-S7 127°; C5-C6-S7-C8 -64°; C5-C6-S9-C10 177°; C6-S9-C10-C11 -51° | 8.4

CCn1cc([C@@H](SC)S[C@H]2CCCNCC2)cc1[C@@H](C)C=O:

1: C1-C2-N3-C4 74°; C4-C5-C6-S7 121°; C5-C6-S7-C8 -61°; C5-C6-S9-C10 -178°; C6-S9-C10-C11 -178° | 0.0
2: C1-C2-N3-C4 -89°; C4-C5-C6-S7 -96°; C5-C6-S7-C8 60°; C5-C6-S9-C10 -176°; C6-S9-C10-C11 177° | 2.8
3: C1-C2-N3-C4 -71°; C4-C5-C6-S7 134°; C5-C6-S7-C8 -59°; C5-C6-S9-C10 58°; C6-S9-C10-C11 145° | 2.9
4: C1-C2-N3-C4 73°; C4-C5-C6-S7 17°; C5-C6-S7-C8 68°; C5-C6-S9-C10 152°; C6-S9-C10-C11 -53° | 10.4
5: C1-C2-N3-C4 72°; C4-C5-C6-S7 90°; C5-C6-S7-C8 58°; C5-C6-S9-C10 78°; C6-S9-C10-C11 168° | 11.2

CCn1cc([C@@H](SC)S[C@H]2CCCNCC2)cc1[C@H](C)C=O:

1: C1-C2-N3-C4 -87°; C4-C5-C6-S7 117°; C5-C6-S7-C8 -171°; C5-C6-S9-C10 56°; C6-S9-C10-C11 68° | 0.0
2: C1-C2-N3-C4 -87°; C4-C5-C6-S7 -92°; C5-C6-S7-C8 55°; C5-C6-S9-C10 53°; C6-S9-C10-C11 64° | 1.5
3: C1-C2-N3-C4 70°; C4-C5-C6-S7 106°; C5-C6-S7-C8 57°; C5-C6-S9-C10 44°; C6-S9-C10-C11 63° | 1.7
4: C1-C2-N3-C4 74°; C4-C5-C6-S7 124°; C5-C6-S7-C8 -64°; C5-C6-S9-C10 177°; C6-S9-C10-C11 -177° | 4.1
5: C1-C2-N3-C4 -88°; C4-C5-C6-S7 -53°; C5-C6-S7-C8 -65°; C5-C6-S9-C10 46°; C6-S9-C10-C11 68° | 6.6

CCN[C@@H](C(=O)O)c1ccc(C#N)cc1:

1: C1-C2-N3-C4 -178°; C2-N3-C4-C5 63°; N3-C4-C5-O6 31°; C4-C5-O7-H23 -176°; N3-C4-C8-C9 107° | 0.0
2: C1-C2-N3-C4 180°; C2-N3-C4-C5 -174°; N3-C4-C5-O6 34°; C4-C5-O7-H23 -176°; N3-C4-C8-C9 117° | 0.4
3: C1-C2-N3-C4 -67°; C2-N3-C4-C5 -170°; N3-C4-C5-O6 32°; C4-C5-O7-H23 -176°; N3-C4-C8-C9 123° | 1.4
4: C1-C2-N3-C4 -69°; C2-N3-C4-C5 98°; N3-C4-C5-O6 -163°; C4-C5-O7-H23 -7°; N3-C4-C8-C9 106°; hydrogen bond O7-H···N3 1.91 Å | 3.0
5: C1-C2-N3-C4 71°; C2-N3-C4-C5 87°; N3-C4-C5-O6 -162°; C4-C5-O7-H23 -5°; N3-C4-C8-C9 -62°; hydrogen bond O7-H···N3 1.91 Å | 3.5

CCCN(CC(=O)c1ncc(OCC)nn1)c1n[nH]c(Br)n1:

1: C1-C2-C3-N4 -63°; C2-C3-N4-C5 124°; C3-N4-C5-C6 75°; N4-C5-C6-O7 -4°; C5-C6-C8-N9 -173° | 0.0
2: C1-C2-C3-N4 -62°; C2-C3-N4-C5 120°; C3-N4-C5-C6 74°; N4-C5-C6-O7 -3°; C5-C6-C8-N9 -178° | 0.8
3: C1-C2-C3-N4 178°; C2-C3-N4-C5 127°; C3-N4-C5-C6 75°; N4-C5-C6-O7 -4°; C5-C6-C8-N9 -174° | 0.9
4: C1-C2-C3-N4 -176°; C2-C3-N4-C5 -77°; C3-N4-C5-C6 92°; N4-C5-C6-O7 -3°; C5-C6-C8-N9 11° | 5.3
5: C1-C2-C3-N4 -63°; C2-C3-N4-C5 125°; C3-N4-C5-C6 74°; N4-C5-C6-O7 -3°; C5-C6-C8-N9 4° | 5.8

N#COC(=O)c1ccccc1S:

1: C2-O3-C4-O5 1°; O3-C4-C6-C7 0°; C10-C11-S12-H17 180° | 0.0
2: C2-O3-C4-O5 -1°; O3-C4-C6-C7 173°; C10-C11-S12-H17 4° | 9.7
3: C2-O3-C4-O5 -152°; O3-C4-C6-C7 37°; C10-C11-S12-H17 160° | 21.7
4: C2-O3-C4-O5 -176°; O3-C4-C6-C7 -107°; C10-C11-S12-H17 -124° | 27.1